## Bond dissociation enthalpies, calculated (gas phase, 298.15 K, from a machine-learned potential, ±0.5 kcal/mol)

### COC=CCCCO

| bond | radicals formed | bond dissociation enthalpy (kcal/mol) |
| --- | --- | --- |
| C-O | [CH3] + [O]C=CCCCO | 58.7 |
| C-O | C[O] + [CH]=CCCCO | 101.5 |
| C-C | [CH]=COC + [CH2]CCO | 102.9 |
| C-C | [CH2]C=COC + [CH2]CO | 75.9 |
| C-C | [CH2]CC=COC + [CH2]O | 88.2 |
| C-O | [CH2]CCC=COC + [OH] | 95.6 |
| C-H | [CH2]OC=CCCCO + [H] | 97.4 |
| C-H | CO[C]=CCCCO + [H] | 109.1 |
| C-H | COC=[C]CCCO + [H] | 110.7 |
| C-H | COC=C[CH]CCO + [H] | 87.3 |
| C-H | COC=CC[CH]CO + [H] | 100.3 |
| C-H | COC=CCC[CH]O + [H] | 95.4 |
| O-H | COC=CCCC[O] + [H] | 106.0 |

### Sc1cocc1C1CC1

| bond | radicals formed | bond dissociation enthalpy (kcal/mol) |
| --- | --- | --- |
| C-S | [SH] + [c]1cocc1C1CC1 | 94.3 |
| C-C | Sc1[c]coc1 + [CH]1CC1 | 120.9 |
| S-H | [S]c1cocc1C1CC1 + [H] | 77.7 |
| C-H | Sc1[c]occ1C1CC1 + [H] | 120.4 |
| C-H | Sc1co[c]c1C1CC1 + [H] | 119.5 |
| C-H | Sc1cocc1[C]1CC1 + [H] | 99.1 |
| C-H | Sc1cocc1C1[CH]C1 + [H] | 108.9 |

### CSCC(=O)OCO

| bond | radicals formed | bond dissociation enthalpy (kcal/mol) |
| --- | --- | --- |
| C-S | [CH3] + O=C(C[S])OCO | 75.3 |
| C-S | C[S] + [CH2]C(=O)OCO | 68.1 |
| C-C | [CH2]SC + O=[C]OCO | 85.8 |
| C-O | CSC[C]=O + [O]CO | 98.5 |
| C-O | CSCC([O])=O + [CH2]O | 90.2 |
| C-O | [CH2]OC(=O)CSC + [OH] | 100.7 |
| C-H | [CH2]SCC(=O)OCO + [H] | 94.7 |
| C-H | CS[CH]C(=O)OCO + [H] | 85.3 |
| C-H | CSCC(=O)O[CH]O + [H] | 98.3 |
| O-H | CSCC(=O)OC[O] + [H] | 107.5 |

### C=CN1CCCC1=O

| bond | radicals formed | bond dissociation enthalpy (kcal/mol) |
| --- | --- | --- |
| C-N | [CH]=C + O=C1CCC[N]1 | 110.5 |
| C-H | [CH]=CN1CCCC1=O + [H] | 112.8 |
| C-H | C=[C]N1CCCC1=O + [H] | 111.9 |
| C-H | C=CN1[CH]CCC1=O + [H] | 93.8 |
| C-H | C=CN1C[CH]CC1=O + [H] | 97.9 |
| C-H | C=CN1CC[CH]C1=O + [H] | 94.1 |

### C#CC(C)CC(C)C

| bond | radicals formed | bond dissociation enthalpy (kcal/mol) |
| --- | --- | --- |
| C-C | [C]#C + C[CH]CC(C)C | 123.7 |
| C-C | C#C[CH]CC(C)C + [CH3] | 78.0 |
| C-C | C#C[CH]C + [CH2]C(C)C | 77.7 |
| C-C | C#CC([CH2])C + C[CH]C | 89.0 |
| C-C | C#CC(C)C[CH]C + [CH3] | 88.4 |
| C-H | [C]#CC(C)CC(C)C + [H] | 133.0 |
| C-H | C#C[C](C)CC(C)C + [H] | 86.5 |
| C-H | C#CC([CH2])CC(C)C + [H] | 102.7 |
| C-H | C#CC(C)[CH]C(C)C + [H] | 100.4 |
| C-H | C#CC(C)C[C](C)C + [H] | 96.8 |
| C-H | C#CC(C)CC([CH2])C + [H] | 101.7 |

### OCN1CCC(S)CC1

| bond | radicals formed | bond dissociation enthalpy (kcal/mol) |
| --- | --- | --- |
| C-O | [OH] + [CH2]N1CCC(S)CC1 | 90.4 |
| C-N | [CH2]O + SC1CC[N]CC1 | 82.8 |
| C-S | OCN1CC[CH]CC1 + [SH] | 75.1 |
| O-H | [O]CN1CCC(S)CC1 + [H] | 104.8 |
| C-H | O[CH]N1CCC(S)CC1 + [H] | 96.7 |
| C-H | OCN1[CH]CC(S)CC1 + [H] | 91.5 |
| C-H | OCN1C[CH]C(S)CC1 + [H] | 100.3 |
| C-H | OCN1CC[C](S)CC1 + [H] | 93.5 |
| S-H | OCN1CCC([S])CC1 + [H] | 87.8 |

### C=C=CC1CO1

| bond | radicals formed | bond dissociation enthalpy (kcal/mol) |
| --- | --- | --- |
| C-C | [CH]=C=C + [CH]1CO1 | 86.2 |
| C-H | [CH]=C=CC1CO1 + [H] | 89.3 |
| C-H | C=C=[C]C1CO1 + [H] | 90.6 |
| C-H | C=C=C[C]1CO1 + [H] | 97.6 |
| C-H | C=C=CC1[CH]O1 + [H] | 103.3 |